Reaction energies (computed, gas phase, 298.15 K, ±0.02 eV)

reaction	type	reaction enthalpy (eV)
NC(=O)c1cocc1S + ClCl → NC(=O)c1c(S)coc1Cl + Cl	chlorination of the aromatic ring	-1.132
NC(=O)c1cocc1S + C → Cc1cocc1S + NC=O	exchange of groups with methane	0.434
NC(=O)c1cocc1S + ClCl → NC(=O)c1coc(Cl)c1S + Cl	chlorination of the aromatic ring	-1.127
NC(=O)c1cocc1S + O[N+](=O)[O-] → NC(=O)c1c(S)coc1[N+](=O)[O-] + O	nitration of the aromatic ring with nitric acid	-0.977
CN(CO)C(=O)CF + ClCl → CN(C(=O)CF)C(O)Cl + Cl	chlorination of a saturated carbon	-1.341
CN(CO)C(=O)CF + ClCl → O=C(CF)N(CO)CCl + Cl	chlorination of a saturated carbon	-1.254
CN(CO)C(=O)CF → CN(C=O)C(=O)CF + [H][H]	loss of hydrogen from the alcohol	0.419
CN(CO)C(=O)CF + C → CCF + CN(C=O)CO	exchange of groups with methane	0.097
CCC=CNC(C)=O + [H][H] → CCCCNC(C)=O	hydrogenation of the C=C bond	-1.123
CCC=CNC(C)=O + C → CC + CC=CNC(C)=O	exchange of groups with methane	0.108
CCC=CNC(C)=O + Br → CCCC(Br)NC(C)=O	addition of hydrogen bromide to the C=C bond	-0.669
CCC=CNC(C)=O + BrBr → CCC(Br)C(Br)NC(C)=O	addition of bromine to the C=C bond	-1.224
C#CCC(F)C#C + [H][H] → C#CC(F)CC=C	hydrogenation of the C#C bond to C=C	-1.788
C#CCC(F)C#C + ClCl → C#CCC(F)(Cl)C#C + Cl	chlorination of a saturated carbon	-1.193
C#CCC(F)C#C + C → C#C + C#CC(F)CC	exchange of groups with methane	0.225
C#CCC(F)C#C + ClCl → C#CC(F)C(Cl)C#C + Cl	chlorination of a saturated carbon	-1.043
[N-]=[N+]=CC(=O)CS + O → O=C(CO)CS + N#N	exchange of diazo nitrogen for water	-2.159
[N-]=[N+]=CC(=O)CS + NO → [N-]=[N+]=CC(CS)=NO + O	oxime formation	-0.261
[N-]=[N+]=CC(=O)CS + C → CC(=O)C=[N+]=[N-] + CS	exchange of groups with methane	0.126
[N-]=[N+]=CC(=O)CS + ClCl → [N-]=[N+]=CC(=O)C(S)Cl + Cl	chlorination of a saturated carbon	-1.078
NNc1cnsc1 + ClCl → NNc1csnc1Cl + Cl	chlorination of the aromatic ring	-1.308
NNc1cnsc1 + O[N+](=O)[O-] → NNc1csnc1[N+](=O)[O-] + O	nitration of the aromatic ring with nitric acid	-1.237
NNc1cnsc1 + O[N+](=O)[O-] → NNc1cnsc1[N+](=O)[O-] + O	nitration of the aromatic ring with nitric acid	-1.237
NNc1cnsc1 + ClCl → NNc1cnsc1Cl + Cl	chlorination of the aromatic ring	-1.093
CC=NOC(C)=O + [H][H] → CCNOC(C)=O	hydrogenation of the C=N bond	-0.791
CC=NOC(C)=O + ClCl → CC(=O)ON=CCCl + Cl	chlorination of a saturated carbon	-1.078
CC=NOC(C)=O + ClCl → CC=NOC(=O)CCl + Cl	chlorination of a saturated carbon	-0.992
CC=NOC(C)=O + C → CC + CC=NOC=O	exchange of groups with methane	0.356
C=CC(=C)OC + C=CC=C → C=C(OC)C1CC=CCC1	Diels-Alder reaction with 1,3-butadiene	-1.615
C=CC(=C)OC + O → C=CC(CO)OC	addition of water to the C=C bond	-0.087
C=CC(=C)OC + C=C → COC1=CCCCC1	Diels-Alder reaction with ethylene	-1.747
C=CC(=C)OC + BrBr → C=C(OC)C(Br)CBr	addition of bromine to the C=C bond	-1.127
CN(CCl)C(=O)CF + O → CNCCl + O=C(O)CF	hydrolysis of the C(=O)-N bond	0.124
CN(CCl)C(=O)CF + C → CCF + CN(C=O)CCl	exchange of groups with methane	0.075
CN(CCl)C(=O)CF + C → CC(=O)N(C)CCl + CF	exchange of groups with methane	0.026
CN(CCl)C(=O)CF + ClCl → CN(CCl)C(=O)C(F)Cl + Cl	chlorination of a saturated carbon	-1.198
ON=Cc1nc[nH]n1 + O[N+](=O)[O-] → O=[N+]([O-])c1nc(C=NO)n[nH]1 + O	nitration of the aromatic ring with nitric acid	-0.914
ON=Cc1nc[nH]n1 + ClCl → ON=Cc1n[nH]c(Cl)n1 + Cl	chlorination of the aromatic ring	-1.118
ON=Cc1nc[nH]n1 + [H][H] → ONCc1nc[nH]n1	hydrogenation of the C=N bond	-0.657
O=C(O)C=[O+][O-] + CN → CNC(=O)C=[O+][O-] + O	condensation of the acid with methylamine	-0.458
O=C(O)C=[O+][O-] + CO → COC(=O)C=[O+][O-] + O	esterification with methanol	-0.059
O=C(O)C=[O+][O-] + C → C=[O+][O-] + CC(=O)O	exchange of groups with methane	0.209
O=C(O)C=[O+][O-] + C → CC=[O+][O-] + O=CO	exchange of groups with methane	0.064
CS(=O)(=O)C1CN=NN1 + ClCl → O=S(=O)(CCl)C1CN=NN1 + Cl	chlorination of a saturated carbon	-0.904
CS(=O)(=O)C1CN=NN1 + ClCl → CS(=O)(=O)C1NN=NC1Cl + Cl	chlorination of a saturated carbon	-1.066